**Effects of one substituent, calculated (gas phase, 298.15 K, from a machine-learned potential, ±2 kJ/mol)**

**Bond dissociation enthalpy**

substituent: molecule | product | bond dissociation enthalpy (kJ/mol)
- fluoro: N=C(CCl)OCF | N=[C]CCl + [O]CF | 398.3
- trifluoromethoxy: N=C(CCl)OCOC(F)(F)F | N=[C]CCl + [O]COC(F)(F)F | 408.1
- methylsulfonyl: CS(=O)(=O)COC(=N)CCl | CS(=O)(=O)C[O] + N=[C]CCl | 419.9
- H: COC(=N)CCl | C[O] + N=[C]CCl | 421.5
- amino: N=C(CCl)OCN | N=[C]CCl + NC[O] | 425.2
- carboxy: N=C(CCl)OCC(=O)O | N=[C]CCl + [O]CC(=O)O | 425.9

**Deprotonation enthalpy**

substituent: molecule | product | deprotonation enthalpy (kJ/mol)
- nitro: N#CCNC(=O)C(N)[N+](=O)[O-] | N#CC[N-]C(=O)C(N)[N+](=O)[O-] | 1377.7
- bromo: N#CCNC(=O)C(N)Br | N#CC[N-]C(=O)C(N)Br | 1385.9
- trifluoromethyl: N#CCNC(=O)C(N)C(F)(F)F | N#CC[N-]C(=O)C(N)C(F)(F)F | 1393.6
- carbamoyl: N#CCNC(=O)C(N)C(N)=O | N#CC[N-]C(=O)C(N)C(N)=O | 1398.2
- hydroxymethyl: N#CCNC(=O)C(N)CO | N#CC[N-]C(=O)C(N)CO | 1402.8
- acetyl: CC(=O)C(N)C(=O)NCC#N | CC(=O)C(N)C(=O)[N-]CC#N | 1406.5
- methylthio: CSC(N)C(=O)NCC#N | CSC(N)C(=O)[N-]CC#N | 1410.4
- hydroxy: N#CCNC(=O)C(N)O | N#CC[N-]C(=O)C(N)O | 1412.0
- methoxycarbonyl: COC(=O)C(N)C(=O)NCC#N | COC(=O)C(N)C(=O)[N-]CC#N | 1412.4
- ethynyl: C#CC(N)C(=O)NCC#N | C#CC(N)C(=O)[N-]CC#N | 1415.4
- acetamido: CC(=O)NC(N)C(=O)NCC#N | CC(=O)NC(N)C(=O)[N-]CC#N | 1420.7
- phenyl: N#CCNC(=O)C(N)c1ccccc1 | N#CC[N-]C(=O)C(N)c1ccccc1 | 1421.7
- tert-butyl: CC(C)(C)C(N)C(=O)NCC#N | CC(C)(C)C(N)C(=O)[N-]CC#N | 1423.5
- acetoxy: CC(=O)OC(N)C(=O)NCC#N | CC(=O)OC(N)C(=O)[N-]CC#N | 1426.9
- vinyl: C=CC(N)C(=O)NCC#N | C=CC(N)C(=O)[N-]CC#N | 1428.8
- benzyl: N#CCNC(=O)C(N)Cc1ccccc1 | N#CC[N-]C(=O)C(N)Cc1ccccc1 | 1429.1
- ethyl: CCC(N)C(=O)NCC#N | CCC(N)C(=O)[N-]CC#N | 1430.5
- methyl: CC(N)C(=O)NCC#N | CC(N)C(=O)[N-]CC#N | 1432.4
- H: N#CCNC(=O)CN | N#CC[N-]C(=O)CN | 1433.9
- dimethylamino: CN(C)C(N)C(=O)NCC#N | CN(C)C(N)C(=O)[N-]CC#N | 1441.7

substituent: molecule | product | deprotonation enthalpy (kJ/mol)
- nitro: O=[N+]([O-])CC#CCS | O=[N+]([O-])[CH-]C#CCS | 1409.6
- formyl: O=CCC#CCS | O=C[CH-]C#CCS | 1435.5
- carboxy: O=C(O)CC#CCS | O=C(O)[CH-]C#CCS | 1445.6
- cyano: N#CCC#CCS | N#C[CH-]C#CCS | 1446.9
- acetyl: CC(=O)CC#CCS | CC(=O)[CH-]C#CCS | 1456.9
- methylsulfonyl: CS(=O)(=O)CC#CCS | CS(=O)(=O)[CH-]C#CCS | 1458.5
- methoxycarbonyl: COC(=O)CC#CCS | COC(=O)[CH-]C#CCS | 1462.6
- carbamoyl: NC(=O)CC#CCS | NC(=O)[CH-]C#CCS | 1473.2